Calculated geometry and vibrations (isolated molecules, Å, at the energy minimum)

C#C[C@@H](N(C[N+](=O)[O-])[C@@]1(C)N[C@@H]1C(=C)SC)P(C)C, C12H20N3O2PS

Harmonic vibrations (cm^-1): 31, 40, 44, 52, 67, 69, 83, 85, 100, 118, 130, 148, 170, 179, 190, 197, 208, 228, 230, 242, 271, 273, 281, 292, 336, 353, 395, 427, 439, 451, 467, 517, 561, 578, 639, 650, 671, 692, 719, 724, 729, 734, 745, 764, 790, 834, 876, 881, 887, 904, 934, 956, 958, 968, 972, 974, 986, 994, 1013, 1067, 1083, 1120, 1156, 1192, 1200, 1223, 1252, 1301, 1317, 1327, 1331, 1342, 1353, 1354, 1393, 1409, 1414, 1436, 1459, 1466, 1468, 1472, 1475, 1477, 1484, 1488, 1500, 1504, 1622, 1663, 2155, 3023, 3028, 3042, 3048, 3050, 3082, 3113, 3114, 3115, 3135, 3138, 3139, 3144, 3145, 3147, 3151, 3153, 3253, 3455, 3492
Zero-point energy: 195.4 kcal/mol
Entropy at 298.15 K (vibrations below 60 cm^-1 counted as 60): 669.6 J/(mol K)
Rotational constants (GHz): 0.404, 0.244, 0.202

39
C#C[C@@H](N(C[N+](=O)[O-])[C@@]1(C)N[C@@H]1C(=C)SC)P(C)C
C 1.28 -0.10 0.49
C 3.12 2.79 0.36
C 0.60 -2.41 0.21
C -0.43 2.99 1.49
C -1.07 -0.64 -0.03
H -0.27 -2.99 0.51
H 3.34 3.80 0.69
H 0.94 1.04 -1.32
S 0.55 3.60 0.10
H -2.87 -1.42 3.15
C -2.36 -1.19 2.25
H 1.41 -2.57 0.92
H -1.32 0.57 -2.65
C 1.42 0.01 1.99
O 1.11 -4.36 -0.98
H -0.79 1.97 1.32
H -4.18 -0.89 -2.18
H 0.46 0.21 2.45
C 1.53 1.06 -0.41
P -1.95 -1.49 -1.46
H -1.09 0.43 -0.24
H -0.16 -0.77 -2.91
N 0.33 -1.05 -0.02
H 2.12 0.80 2.24
H -1.72 -0.77 -3.75
H 2.47 -0.62 -1.07
N 1.11 -3.14 -1.05
O 1.51 -2.49 -1.99
H -4.09 -1.00 -0.42
C -1.78 -0.91 1.23
H -1.28 3.65 1.57
N 2.54 -0.01 -0.26
H 3.93 2.08 0.26
H -3.46 0.44 -1.24
C 1.88 2.42 0.07
C -1.22 -0.51 -2.82
C -3.57 -0.64 -1.30
H 1.81 -0.93 2.40
H 0.15 3.02 2.41

C#C[C@@](N)(C(=O)OC)c1cccc(OC2CCCCC2)n1, C16H20N2O3

Harmonic vibrations (cm^-1): 21, 32, 44, 56, 61, 87, 113, 120, 149, 159, 183, 195, 218, 227, 241, 280, 285, 296, 328, 338, 350, 359, 416, 429, 450, 452, 461, 472, 490, 589, 598, 634, 647, 659, 667, 700, 737, 761, 800, 802, 814, 824, 857, 867, 900, 905, 908, 918, 946, 980, 997, 1004, 1008, 1044, 1048, 1068, 1072, 1079, 1094, 1098, 1129, 1165, 1176, 1185, 1185, 1218, 1222, 1251, 1277, 1280, 1290, 1294, 1299, 1339, 1342, 1350, 1370, 1371, 1386, 1388, 1398, 1410, 1465, 1476, 1488, 1492, 1493, 1494, 1497, 1500, 1506, 1514, 1624, 1650, 1655, 1796, 2182, 3013, 3020, 3025, 3031, 3034, 3054, 3064, 3075, 3078, 3083, 3093, 3100, 3148, 3179, 3194, 3222, 3229, 3463, 3497, 3587
Zero-point energy: 214.0 kcal/mol
Entropy at 298.15 K (vibrations below 60 cm^-1 counted as 60): 611.5 J/(mol K)
Rotational constants (GHz): 0.473, 0.233, 0.175

41
C#C[C@@](N)(C(=O)OC)c1cccc(OC2CCCCC2)n1
H 2.51 -3.02 0.75
H 1.61 -3.27 2.28
C -0.64 0.39 -1.85
C -0.07 1.47 1.97
H -0.05 -0.42 -5.15
C 0.06 -0.52 -4.07
H -1.82 0.45 -3.63
N 2.32 1.31 1.94
C -0.89 2.34 2.66
H -0.72 2.54 3.70
C 1.24 0.94 4.03
C 1.66 -2.71 1.35
C -1.95 2.92 1.95
H -2.95 3.03 0.04
C -1.07 -0.99 -1.40
N -0.24 1.16 0.67
O -0.09 -1.33 2.71
C -0.34 -1.92 -3.62
H -0.57 -3.05 -1.79
C -1.25 1.71 0.03
H 3.14 0.79 2.23
C 0.88 -0.75 2.32
H 0.28 -2.67 -4.12
C 1.13 0.76 2.57
H -1.38 -2.12 -3.93
H 0.73 -2.84 0.80
C -2.14 2.61 0.62
C 1.35 1.06 5.22
O 1.87 -1.32 1.62
H -2.13 -1.12 -1.66
H 0.40 0.56 -1.55
H 1.12 -0.37 -3.85
H -0.44 1.55 -3.65
C -0.24 -2.06 -2.11
H -0.98 -1.08 -0.32
H 1.45 1.17 6.27
O -1.46 1.41 -1.26
H 0.80 -1.96 -1.80
H -2.61 3.61 2.45
H 2.23 1.19 0.94
C -0.76 0.55 -3.36

C#C[C@@](N)(COc1ccccn1)n1nnnc1C#N, C11H9N7O

Harmonic vibrations (cm^-1): 21, 36, 46, 67, 104, 106, 133, 158, 165, 199, 232, 237, 266, 291, 335, 388, 396, 420, 440, 486, 499, 530, 562, 579, 617, 627, 651, 678, 684, 694, 727, 739, 751, 794, 834, 865, 889, 894, 982, 1007, 1011, 1018, 1059, 1061, 1077, 1108, 1115, 1126, 1158, 1162, 1204, 1245, 1265, 1286, 1297, 1320, 1340, 1388, 1396, 1425, 1472, 1502, 1505, 1515, 1626, 1650, 1673, 2196, 2308, 3060, 3134, 3186, 3198, 3216, 3222, 3458, 3523, 3613
Zero-point energy: 126.2 kcal/mol
Entropy at 298.15 K (vibrations below 60 cm^-1 counted as 60): 543.6 J/(mol K)
Rotational constants (GHz): 0.623, 0.269, 0.256

28
C#C[C@@](N)(COc1ccccn1)n1nnnc1C#N
C -1.29 -0.14 2.28
H 2.05 -0.24 0.14
H -2.34 -0.46 4.11
N 2.23 0.05 -2.49
C -1.74 1.87 -1.19
H 1.02 -2.99 3.30
C -0.68 -1.82 3.88
N -0.32 -0.61 -3.30
C -0.21 -0.60 1.51
O -0.01 0.03 0.33
H -0.83 -2.34 4.81
N 0.59 -1.59 1.86
C -1.40 0.86 -2.14
C 1.32 1.91 -1.34
H 1.05 -1.43 -0.71
N -2.27 0.29 -2.95
C -1.52 -0.77 3.48
H 1.54 4.11 -0.85
N -0.18 0.33 -2.35
C 1.12 -0.38 -0.41
C 1.15 0.49 -1.67
H 2.04 -0.87 -2.87
N -2.06 2.67 -0.42
C 1.45 3.08 -1.08
N -1.56 -0.62 -3.65
H 2.39 0.68 -3.26
H -1.89 0.68 1.92
C 0.35 -2.19 3.04

C#C[C@@](N)(F)[C@@H](N)[C@@](C)(COC(F)(F)F)c1cnn[nH]1, C10H13F4N5O

Harmonic vibrations (cm^-1): 19, 40, 48, 64, 84, 102, 118, 134, 140, 178, 198, 211, 224, 244, 269, 306, 308, 317, 336, 355, 364, 419, 438, 441, 458, 468, 532, 558, 583, 607, 626, 635, 644, 665, 677, 693, 700, 728, 741, 757, 847, 870, 886, 903, 936, 945, 981, 989, 1002, 1044, 1053, 1092, 1099, 1122, 1136, 1150, 1179, 1188, 1193, 1229, 1246, 1261, 1276, 1292, 1318, 1329, 1359, 1378, 1393, 1412, 1420, 1434, 1451, 1507, 1512, 1529, 1610, 1663, 1667, 2186, 3039, 3050, 3079, 3136, 3166, 3168, 3272, 3454, 3484, 3504, 3580, 3593, 3629
Zero-point energy: 155.3 kcal/mol
Entropy at 298.15 K (vibrations below 60 cm^-1 counted as 60): 591.5 J/(mol K)
Rotational constants (GHz): 0.569, 0.229, 0.197

33
C#C[C@@](N)(F)[C@@H](N)[C@@](C)(COC(F)(F)F)c1cnn[nH]1
C 1.51 3.06 -1.95
N -3.13 0.74 0.65
H 0.80 0.63 -1.95
F 0.60 -3.37 0.96
H 0.73 -1.64 2.80
H 1.80 -1.32 0.53
C -0.99 0.60 0.03
F 0.78 2.78 -3.04
H 0.53 0.57 2.36
N -1.88 0.52 1.05
H -0.14 -1.68 -1.60
H -1.52 1.11 -2.06
O 1.11 2.37 -0.87
F 2.78 2.80 -2.28
H -0.73 -2.39 2.90
N 0.80 -1.68 -1.23
H 2.27 0.66 -0.96
H 1.12 -2.64 -1.25
H -3.49 -2.68 -0.39
C 0.47 0.32 0.19
H -1.70 0.20 1.99
C 1.22 0.95 -1.00
C 0.79 -1.20 0.14
H 0.85 2.04 1.45
N -3.09 0.99 -0.63
C 1.01 0.96 1.47
C -2.52 -2.55 0.01
C -1.79 0.92 -1.04
H 2.09 0.78 1.55
C -0.08 -2.13 1.02
F 1.40 4.35 -1.69
C -1.42 -2.37 0.47
N -0.19 -1.71 2.38

C#C[C@@](N)(F)[C@@H](N)[C@](C)(COC(F)(F)F)c1cnn[nH]1, C10H13F4N5O

Harmonic vibrations (cm^-1): 29, 34, 40, 46, 64, 113, 124, 128, 173, 184, 197, 221, 234, 278, 291, 299, 316, 325, 348, 366, 391, 396, 442, 446, 448, 478, 492, 554, 569, 624, 635, 644, 679, 682, 685, 692, 698, 711, 765, 820, 824, 846, 860, 902, 941, 960, 976, 992, 1029, 1043, 1052, 1088, 1094, 1111, 1124, 1146, 1181, 1193, 1205, 1240, 1245, 1273, 1291, 1303, 1312, 1322, 1350, 1371, 1392, 1416, 1422, 1434, 1447, 1509, 1512, 1522, 1585, 1662, 1667, 2186, 3033, 3056, 3068, 3127, 3131, 3173, 3279, 3454, 3506, 3519, 3556, 3592, 3613
Zero-point energy: 155.5 kcal/mol
Entropy at 298.15 K (vibrations below 60 cm^-1 counted as 60): 588.0 J/(mol K)
Rotational constants (GHz): 0.367, 0.337, 0.219

33
C#C[C@@](N)(F)[C@@H](N)[C@](C)(COC(F)(F)F)c1cnn[nH]1
F -2.50 0.76 2.20
H -3.88 0.52 0.06
H -0.37 0.55 2.84
H 0.17 -0.71 1.96
N 0.13 0.30 2.00
C 2.36 1.84 -1.29
N 2.34 1.19 0.74
C -2.20 -1.16 0.97
F 2.16 -2.92 -1.26
F 1.91 -3.44 0.81
H 0.15 1.24 -2.54
C 1.33 -2.87 -0.22
C 0.31 -0.87 -0.91
H 2.17 2.08 -2.32
C -0.50 1.29 -1.67
H -2.35 -3.41 1.07
H -2.90 1.84 -0.08
C -2.08 0.31 0.92
H -0.69 1.89 0.97
O 1.01 -1.61 0.11
H -0.67 2.34 -1.44
C -0.61 0.80 0.85
H -1.45 0.82 -1.91
F 0.26 -3.60 -0.55
H 0.89 -0.91 -1.83
N 3.55 2.16 -0.71
C -2.28 -2.35 1.03
N -2.93 0.83 -0.08
C 0.18 0.59 -0.48
C 1.56 1.20 -0.36
N 3.53 1.77 0.53
H 2.04 0.85 1.65
H -0.67 -1.31 -1.06